Conformers (calculated, gas phase, atoms numbered as in the SMILES, hydrogens last, ±0.004 eV)

**CN(C)[C@@]12SC[C@@](N)(S(N)(=O)=O)[C@H]1SCC[C@@H]2N**

{"conformer": "1", "shape": "C1-N2-C4-S5 67°; C6-C7-N8-H27 64°; C6-C7-S9-N10 -170°; C7-S9-N10-H29 -94°; C16-C17-N18-H37 -170°; N2 on C4 axial; S5 on C4 equatorial; C7 on C13 equatorial; N18 on C17 axial", "relative_energy_ev": 0.000}
{"conformer": "2", "shape": "C1-N2-C4-S5 -168°; C6-C7-N8-H27 -169°; C6-C7-S9-N10 43°; C7-S9-N10-H29 -84°; C16-C17-N18-H37 -67°; hydrogen bond N10-H···N2 1.85 Å", "relative_energy_ev": 0.138}
{"conformer": "3", "shape": "C1-N2-C4-S5 -160°; C6-C7-N8-H27 72°; C6-C7-S9-N10 -176°; C7-S9-N10-H29 65°; C16-C17-N18-H37 64°; N2 on C4 axial; S5 on C4 equatorial; C7 on C13 equatorial; N18 on C17 axial", "relative_energy_ev": 0.183}
{"conformer": "4", "shape": "C1-N2-C4-S5 -160°; C6-C7-N8-H27 66°; C6-C7-S9-N10 -61°; C7-S9-N10-H29 -120°; C16-C17-N18-H37 63°; N2 on C4 axial; S5 on C4 equatorial; C7 on C13 equatorial; N18 on C17 axial", "relative_energy_ev": 0.191}
{"conformer": "5", "shape": "C1-N2-C4-S5 -170°; C6-C7-N8-H27 73°; C6-C7-S9-N10 37°; C7-S9-N10-H29 64°; C16-C17-N18-H37 -66°; hydrogen bond N10-H···N2 1.90 Å", "relative_energy_ev": 0.219}

**CN(C)[C@@]12SC[C@@](N)(S(N)(=O)=O)[C@H]1SCC[C@H]2N**

{"conformer": "1", "shape": "C1-N2-C4-S5 49°; C6-C7-N8-H27 72°; C6-C7-S9-N10 37°; C7-S9-N10-H29 68°; C16-C17-N18-H37 -171°; N2 on C4 axial; S5 on C4 equatorial; C7 on C13 equatorial; N18 on C17 equatorial; hydrogen bond N10-H···N2 1.91 Å", "relative_energy_ev": 0.000}
{"conformer": "2", "shape": "C1-N2-C4-S5 46°; C6-C7-N8-H27 66°; C6-C7-S9-N10 -172°; C7-S9-N10-H29 121°; C16-C17-N18-H37 64°; N2 on C4 axial; S5 on C4 equatorial; C7 on C13 equatorial; N18 on C17 equatorial", "relative_energy_ev": 0.077}
{"conformer": "3", "shape": "C1-N2-C4-S5 51°; C6-C7-N8-H27 -64°; C6-C7-S9-N10 -174°; C7-S9-N10-H29 -80°; C16-C17-N18-H37 -63°; N2 on C4 axial; S5 on C4 equatorial; C7 on C13 equatorial; N18 on C17 equatorial", "relative_energy_ev": 0.122}
{"conformer": "4", "shape": "C1-N2-C4-S5 169°; C6-C7-N8-H27 -166°; C6-C7-S9-N10 -89°; C7-S9-N10-H29 133°; C16-C17-N18-H37 -175°; N2 on C4 axial; S5 on C4 equatorial; C7 on C13 equatorial; N18 on C17 equatorial", "relative_energy_ev": 0.183}